Effects of one substituent, calculated (isolated molecules, 298.15 K, ±0.02 eV)

Bond dissociation enthalpy:

| substituent | molecule | product | bond dissociation enthalpy (eV) |
| --- | --- | --- | --- |
| 4-aminophenyl | Nc1ccc(CC(N=O)c2ccco2)cc1 | [CH2]c1ccc(N)cc1 + O=N[CH]c1ccco1 | 1.992 |
| methoxy | COCC(N=O)c1ccco1 | [CH2]OC + O=N[CH]c1ccco1 | 2.361 |
| chloro | O=NC(CCl)c1ccco1 | O=N[CH]c1ccco1 + [CH2]Cl | 2.394 |
| trimethylsilyl | C[Si](C)(C)CC(N=O)c1ccco1 | [CH2][Si](C)(C)C + O=N[CH]c1ccco1 | 2.504 |
| H | CC(N=O)c1ccco1 | [CH3] + O=N[CH]c1ccco1 | 2.541 |

| substituent | molecule | product | bond dissociation enthalpy (eV) |
| --- | --- | --- | --- |
| phenyl | NCc1cccc(Cc2ccccc2)c1 | NCc1c[c]ccc1 + [CH2]c1ccccc1 | 3.928 |
| amino | NCc1cccc(CN)c1 | [CH2]N + NCc1c[c]ccc1 | 4.116 |
| carbamoyl | NCc1cccc(CC(N)=O)c1 | NCc1c[c]ccc1 + [CH2]C(N)=O | 4.341 |
| methyl | CCc1cccc(CN)c1 | [CH2]C + NCc1c[c]ccc1 | 4.424 |
| methoxymethyl | COCCc1cccc(CN)c1 | [CH2]COC + NCc1c[c]ccc1 | 4.489 |

Deprotonation enthalpy:

| substituent | molecule | product | deprotonation enthalpy (eV) |
| --- | --- | --- | --- |
| nitro | COC(=O)c1cc([N+](=O)[O-])[nH]n1 | COC(=O)c1cc([N+](=O)[O-])[n-]n1 | 14.024 |
| cyano | COC(=O)c1cc(C#N)[nH]n1 | COC(=O)c1cc(C#N)[n-]n1 | 14.071 |
| mercapto | COC(=O)c1cc(S)[nH]n1 | COC(=O)c1cc(S)[n-]n1 | 14.584 |
| hydroxymethyl | COC(=O)c1cc(CO)[nH]n1 | COC(=O)c1cc(CO)[n-]n1 | 14.593 |
| phenyl | COC(=O)c1cc(-c2ccccc2)[nH]n1 | COC(=O)c1cc(-c2ccccc2)[n-]n1 | 14.598 |